# Vibrations (calculated, gas phase, harmonic)

## CS(=O)(=O)[C@]12CCCOCC[C@@H]1CC[C@@H](B(O)O)C2, C12H23BO5S

Vibrational wavenumbers, cm⁻¹: 29, 44, 60, 88, 110, 121, 161, 178, 207, 219, 231, 248, 254, 267, 292, 306, 312, 317, 349, 375, 393, 408, 428, 444, 465, 483, 508, 526, 536, 542, 557, 578, 597, 609, 665, 748, 788, 797, 805, 850, 863, 900, 905, 918, 957, 966, 970, 980, 995, 1008, 1026, 1036, 1045, 1053, 1076, 1100, 1121, 1130, 1135, 1144, 1157, 1168, 1184, 1200, 1231, 1232, 1255, 1270, 1300, 1304, 1314, 1329, 1334, 1336, 1346, 1352, 1368, 1378, 1382, 1392, 1395, 1400, 1404, 1406, 1412, 1426, 1428, 1461, 1464, 1484, 1486, 1492, 1498, 1501, 1504, 1508, 1541, 2987, 2990, 3003, 3020, 3029, 3034, 3036, 3039, 3042, 3045, 3048, 3062, 3078, 3088, 3089, 3094, 3100, 3111, 3118, 3164, 3180, 3851, 3879
Zero-point energy: 951 kJ/mol
Entropy at 298.15 K (vibrations below 60 cm^-1 counted as 60): 573.1 J/(mol K)
Rotational constants (GHz): 0.506, 0.263, 0.232

## NC(=O)[C@H](O)[C@H](O)C[C@H]1CO1, C6H11NO4

Vibrational wavenumbers, cm⁻¹: 60, 80, 100, 126, 193, 212, 283, 324, 336, 351, 375, 429, 450, 538, 564, 616, 628, 660, 669, 726, 770, 849, 890, 934, 959, 974, 1067, 1104, 1106, 1124, 1146, 1156, 1164, 1189, 1257, 1268, 1285, 1290, 1306, 1358, 1378, 1390, 1452, 1470, 1477, 1480, 1534, 1607, 1743, 2998, 3034, 3056, 3107, 3119, 3168, 3216, 3601, 3669, 3714, 3745
Zero-point energy: 478 kJ/mol
Entropy at 298.15 K (vibrations below 60 cm^-1 counted as 60): 430.5 J/(mol K)
Rotational constants (GHz): 2.068, 0.724, 0.592

## NC(=O)[C@H](O)[C@@H](O)C[C@H]1CO1, C6H11NO4

Vibrational wavenumbers, cm⁻¹: 42, 72, 87, 145, 177, 200, 268, 328, 351, 384, 412, 434, 479, 505, 560, 584, 635, 646, 676, 754, 766, 835, 858, 906, 954, 1002, 1073, 1083, 1118, 1131, 1136, 1161, 1168, 1184, 1252, 1262, 1305, 1311, 1332, 1358, 1377, 1406, 1452, 1466, 1478, 1489, 1542, 1629, 1756, 3021, 3029, 3043, 3095, 3127, 3143, 3222, 3554, 3661, 3700, 3710
Zero-point energy: 477 kJ/mol
Entropy at 298.15 K (vibrations below 60 cm^-1 counted as 60): 431.7 J/(mol K)
Rotational constants (GHz): 2.099, 0.667, 0.612

## CC(=O)OC(=O)C(=O)Br, C4H3BrO4

Vibrational wavenumbers, cm⁻¹: 27, 66, 91, 113, 159, 183, 282, 355, 388, 404, 570, 580, 622, 685, 785, 886, 960, 1026, 1072, 1180, 1244, 1413, 1478, 1485, 1815, 1835, 1855, 3069, 3146, 3189
Zero-point energy: 185 kJ/mol
Entropy at 298.15 K (vibrations below 60 cm^-1 counted as 60): 416.2 J/(mol K)
Rotational constants (GHz): 2.466, 0.656, 0.598

## O=C(CC1CC1)Nc1ccccc1, C11H13NO

Vibrational wavenumbers, cm⁻¹: 30, 56, 60, 84, 133, 195, 257, 286, 324, 348, 413, 457, 514, 523, 582, 625, 637, 693, 704, 767, 791, 822, 837, 847, 872, 910, 921, 942, 976, 984, 1006, 1017, 1023, 1051, 1054, 1085, 1109, 1144, 1157, 1173, 1198, 1207, 1226, 1244, 1271, 1280, 1317, 1344, 1356, 1424, 1464, 1475, 1477, 1518, 1534, 1575, 1645, 1654, 1752, 3040, 3104, 3137, 3151, 3159, 3163, 3186, 3195, 3210, 3226, 3244, 3255, 3612
Zero-point energy: 575 kJ/mol
Entropy at 298.15 K (vibrations below 60 cm^-1 counted as 60): 453.6 J/(mol K)
Rotational constants (GHz): 1.817, 0.414, 0.343